**Computed vibrations (gas phase, harmonic)**

N[C@@H]1CCCC[C@@H](C(=O)O)CC1, C9H17NO2

Frequencies (harmonic, cm-1): 41, 97, 109, 134, 219, 221, 261, 270, 293, 307, 375, 402, 416, 466, 527, 542, 565, 574, 656, 716, 763, 783, 820, 840, 849, 867, 901, 943, 972, 990, 1014, 1041, 1092, 1111, 1117, 1121, 1139, 1156, 1186, 1201, 1227, 1256, 1276, 1284, 1305, 1319, 1336, 1350, 1369, 1380, 1392, 1398, 1402, 1412, 1419, 1439, 1486, 1489, 1495, 1496, 1515, 1525, 1656, 1805, 2953, 3014, 3017, 3028, 3043, 3048, 3052, 3059, 3062, 3079, 3086, 3101, 3106, 3119, 3494, 3582, 3771
Zero-point energy: 7.113 eV
Entropy at 298.15 K (vibrations below 60 cm^-1 counted as 60): 441.0 J/(mol K)
Rotational constants (GHz): 1.491, 0.675, 0.537

CC(=O)CCC(O)(O)Oc1ccccc1, C11H14O4

Frequencies (harmonic, cm-1): 26, 36, 43, 71, 90, 116, 161, 212, 232, 250, 269, 286, 336, 395, 422, 436, 466, 479, 515, 560, 579, 605, 629, 634, 661, 707, 760, 777, 827, 845, 847, 880, 932, 933, 983, 992, 1001, 1016, 1027, 1044, 1055, 1084, 1091, 1135, 1138, 1171, 1181, 1208, 1225, 1258, 1270, 1314, 1344, 1373, 1383, 1397, 1413, 1453, 1473, 1479, 1486, 1487, 1498, 1529, 1637, 1645, 1759, 3038, 3047, 3075, 3086, 3118, 3135, 3168, 3182, 3192, 3204, 3214, 3221, 3662, 3815
Zero-point energy: 6.430 eV
Entropy at 298.15 K (vibrations below 60 cm^-1 counted as 60): 507.7 J/(mol K)
Rotational constants (GHz): 1.838, 0.280, 0.260

C=C(/C=C\C#N)c1ccco1, C9H7NO

Frequencies (harmonic, cm-1): 33, 61, 122, 160, 172, 282, 299, 357, 446, 464, 570, 601, 608, 661, 743, 755, 781, 795, 824, 881, 889, 900, 934, 951, 994, 1008, 1035, 1108, 1126, 1202, 1236, 1258, 1332, 1417, 1438, 1456, 1532, 1605, 1656, 1678, 2271, 3170, 3172, 3205, 3260, 3270, 3271, 3295
Zero-point energy: 3.675 eV
Entropy at 298.15 K (vibrations below 60 cm^-1 counted as 60): 408.8 J/(mol K)
Rotational constants (GHz): 3.144, 0.590, 0.532